Enthalpies of isomers of C8H14N4S (computed, gas phase, 298.15 K, machine-learned potential, ±0.6 kcal/mol)

isomer: enthalpy above the lowest of these (kcal/mol)
C[C@@H]1CS[C@@H](N(C)c2nc[nH]n2)C1: 0.0
c1c[nH]c(SC[C@@H]2CCNCN2)n1: 1.9
C1CNC[C@@H](CCc2nnsn2)C1: 11.1
C[C@@H](c1nnn[nH]1)C1CCSCC1: 14.7
C[C@@]1(N[C@H](CN)c2cc[nH]n2)CS1: 18.7